# Reaction energies (calculated, isolated molecules, 298.15 K, machine-learned potential, ±0.6 kcal/mol)

| reaction | type | ΔH (kcal/mol) |
| --- | --- | --- |
| Nc1ccc(F)cn1 + ClCl (chlorine) ⇌ Nc1cc(Cl)c(F)cn1 + Cl (hydrogen chloride) | chlorination of the aromatic ring | -26.9 |
| Nc1ccc(F)cn1 + O[N+](=O)[O-] (nitric acid) ⇌ Nc1ccc(F)c([N+](=O)[O-])n1 + O (water) | nitration of the aromatic ring with nitric acid | -23.7 |
| Nc1ccc(F)cn1 + ClCl (chlorine) ⇌ Nc1ccc(F)c(Cl)n1 + Cl (hydrogen chloride) | chlorination of the aromatic ring | -29.0 |
| Nc1ccc(F)cn1 + O[N+](=O)[O-] (nitric acid) ⇌ Nc1cc([N+](=O)[O-])c(F)cn1 + O (water) | nitration of the aromatic ring with nitric acid | -22.0 |
| CN(C=CCl)CCO + O (water) ⇌ CN(CCO)CC(O)Cl | addition of water to the C=C bond | -9.7 |
| CN(C=CCl)CCO + BrBr (bromine) ⇌ CN(CCO)C(Br)C(Cl)Br | addition of bromine to the C=C bond | -25.2 |
| CN(C=CCl)CCO + [H][H] (hydrogen) ⇌ CN(CCO)CCCl | hydrogenation of the C=C bond | -26.4 |
| CN(C=CCl)CCO + Cl (hydrogen chloride) ⇌ CN(CCO)CC(Cl)Cl | addition of hydrogen chloride to the C=C bond | -8.9 |
| Clc1ncns1 + O[N+](=O)[O-] (nitric acid) ⇌ O=[N+]([O-])c1nsc(Cl)n1 + O (water) | nitration of the aromatic ring with nitric acid | -19.8 |
| Clc1ncns1 + ClCl (chlorine) ⇌ Clc1nsc(Cl)n1 + Cl (hydrogen chloride) | chlorination of the aromatic ring | -26.7 |
| O=[N+]([O-])C1CO1 (nitrooxirane) + O (water) ⇌ O=[N+]([O-])C(O)CO | opening of the epoxide with water | -28.0 |
| O=[N+]([O-])C1CO1 (nitrooxirane) + ClCl (chlorine) ⇌ O=[N+]([O-])C1(Cl)CO1 + Cl (hydrogen chloride) | chlorination of a saturated carbon | -23.9 |
| O=[N+]([O-])C1CO1 (nitrooxirane) + ClCl (chlorine) ⇌ O=[N+]([O-])C1OC1Cl + Cl (hydrogen chloride) | chlorination of a saturated carbon | -27.8 |
| O=[N+]([O-])C1CO1 (nitrooxirane) + 3 [H][H] (hydrogen) ⇌ NC1CO1 (aminooxirane) + 2 O (water) | reduction of the nitro group with hydrogen | -112.0 |
| C=CCC=CCSC + Br (hydrogen bromide) ⇌ C=CCCC(Br)CSC | addition of hydrogen bromide to the C=C bond | -17.6 |
| C=CCC=CCSC + OO (hydrogen peroxide) ⇌ C=CCC=CCS(C)=O + O (water) | oxidation of the sulfur atom with hydrogen peroxide | -52.0 |
| C=CCC=CCSC + Br (hydrogen bromide) ⇌ CSCC=CCC(C)Br | addition of hydrogen bromide to the C=C bond | -19.7 |
| C=CCC=CCSC + C=CC=C (1,3-butadiene) ⇌ CSCC=CCC1CC=CCC1 | Diels-Alder reaction with 1,3-butadiene | -40.2 |
| CCCC(=O)CBr + N (ammonia) ⇌ CCCC(=O)CN + Br (hydrogen bromide) | exchange of bromine for amino | 2.2 |
| CCCC(=O)CBr + O (water) ⇌ CCCC(O)(O)CBr | hydration of the carbonyl group | -7.2 |
| CCCC(=O)CBr + CO (methanol) ⇌ CCCC(O)(CBr)OC | addition of methanol to the carbonyl group | -10.8 |
| CCCC(=O)CBr + C (methane) ⇌ CBr (bromomethane) + CCCC(C)=O | exchange of groups with methane | 1.0 |
| CCN(C)C(=O)COC + C (methane) ⇌ CCN(C)C=O + CCOC | exchange of groups with methane | 3.6 |
| CCN(C)C(=O)COC + ClCl (chlorine) ⇌ COCC(=O)N(C)C(C)Cl + Cl (hydrogen chloride) | chlorination of a saturated carbon | -32.0 |
| CCN(C)C(=O)COC + ClCl (chlorine) ⇌ COCC(=O)N(C)CCCl + Cl (hydrogen chloride) | chlorination of a saturated carbon | -28.7 |
| CCN(C)C(=O)COC + O (water) ⇌ CCNC + COCC(=O)O | hydrolysis of the C(=O)-N bond | 6.8 |
| CC1CCCC(F)C1 + ClCl (chlorine) ⇌ CC1CC(F)CC(Cl)C1 + Cl (hydrogen chloride) | chlorination of a saturated carbon | -31.2 |
| CC1CCCC(F)C1 + ClCl (chlorine) ⇌ CC1(Cl)CCCC(F)C1 + Cl (hydrogen chloride) | chlorination of a saturated carbon | -33.3 |
| CC(=N)P(C)C + ClCl (chlorine) ⇌ CC(=N)P(C)CCl + Cl (hydrogen chloride) | chlorination of a saturated carbon | -27.5 |
| CC(=N)P(C)C + C (methane) ⇌ CC (ethane) + CP(C)C=N | exchange of groups with methane | 6.6 |
| CC(=N)P(C)C + ClCl (chlorine) ⇌ CP(C)C(=N)CCl + Cl (hydrogen chloride) | chlorination of a saturated carbon | -27.1 |
| CC(=N)P(C)C + [H][H] (hydrogen) ⇌ CC(N)P(C)C | hydrogenation of the C=N bond | -22.1 |
| CC1(C(=O)O)CCSC1 + C (methane) ⇌ CC1(C)CCSC1 + O=CO (formic acid) | exchange of groups with methane | 8.2 |
| CC1(C(=O)O)CCSC1 + OO (hydrogen peroxide) ⇌ CC1(C(=O)O)CCS(=O)C1 + O (water) | oxidation of the sulfur atom with hydrogen peroxide | -53.5 |
| CC1(C(=O)O)CCSC1 + CN (methylamine) ⇌ CNC(=O)C1(C)CCSC1 + O (water) | condensation of the acid with methylamine | -7.6 |
| CC1(C(=O)O)CCSC1 ⇌ CC1CCSC1 + O=C=O (carbon dioxide) | loss of carbon dioxide | -5.6 |
| C#CCc1ccncn1 + O[N+](=O)[O-] (nitric acid) ⇌ C#CCc1ccnc([N+](=O)[O-])n1 + O (water) | nitration of the aromatic ring with nitric acid | -25.0 |
| C#CCc1ccncn1 + ClCl (chlorine) ⇌ C#CC(Cl)c1ccncn1 + Cl (hydrogen chloride) | chlorination of a saturated carbon | -23.6 |
| C#CCc1ccncn1 + C (methane) ⇌ C#C (acetylene) + CCc1ccncn1 | exchange of groups with methane | 6.2 |
| N#CCCCCBr + ClCl (chlorine) ⇌ N#CCCCC(Cl)Br + Cl (hydrogen chloride) | chlorination of a saturated carbon | -25.9 |
| N#CCCCCBr + N (ammonia) ⇌ N#CCCCCN + Br (hydrogen bromide) | exchange of bromine for amino | 5.4 |
| N#CCCCCBr ⇌ C=CCCC#N + Br (hydrogen bromide) | loss of hydrogen bromide | 17.7 |
| N#CCCCCBr + C (methane) ⇌ CC#N (acetonitrile) + CCCCBr | exchange of groups with methane | 2.4 |